Electron affinities of radicals, computed (gas phase, 298.15 K, ±0.5 kcal/mol):

radical: anion, electron affinity (kcal/mol)
FC1CCN([S])CC1: FC1CCN([S-])CC1, 34.9
CS(=O)(=O)C1=C[C]1C=O: CS(=O)(=O)C1=C[C-]1C=O, 47.1
CC#CCC(O)C[O]: CC#CCC(O)C[O-], 57.8
CC#CCC([O])CO: CC#CCC([O-])CO, 60.7
[C]#CCCC: [C-]#CCCC, 65.8
[CH2]S(=O)(=O)C1=CC1C=O: [CH2-]S(=O)(=O)C1=CC1C=O, 69.3